# Calculated reaction thermochemistry (isolated molecules, 298.15 K, from a machine-learned potential, ±0.02 eV)

{"reaction": "N#CCC(CBr)N=O → C=C(CC#N)N=O + Br", "type": "loss of hydrogen bromide", "delta_h_ev": 0.511}
{"reaction": "N#CCC(CBr)N=O + C → CC#N + CC(CBr)N=O", "type": "exchange of groups with methane", "delta_h_ev": 0.003}
{"reaction": "N#CCCC(C#N)N=O + C → C#N + CC(CCC#N)N=O", "type": "exchange of groups with methane", "delta_h_ev": 0.079}
{"reaction": "N#CCCC(C#N)N=O + C → CC#N + N#CCCCN=O", "type": "exchange of groups with methane", "delta_h_ev": -0.134}
{"reaction": "N#CCCC(CN)N=O + ClCl → N#CCCC(Cl)(CN)N=O + Cl", "type": "chlorination of a saturated carbon", "delta_h_ev": -1.258}
{"reaction": "N#CCCC(CN)N=O + C → CCCC#N + NCCN=O", "type": "exchange of groups with methane", "delta_h_ev": 0.202}
{"reaction": "N#CCCCN=O + ClCl → N#CC(Cl)CCN=O + Cl", "type": "chlorination of a saturated carbon", "delta_h_ev": -1.030}
{"reaction": "N#CCCCN=O + C → CCCC#N + CN=O", "type": "exchange of groups with methane", "delta_h_ev": 0.106}
{"reaction": "N#CCCN=O + O → NC(=O)CCN=O", "type": "addition of water to the C≡N bond", "delta_h_ev": -0.842}
{"reaction": "N#CCCN=O + C → CC#N + CCN=O", "type": "exchange of groups with methane", "delta_h_ev": -0.016}
{"reaction": "NC(=O)CCN=O + C → CC(N)=O + CCN=O", "type": "exchange of groups with methane", "delta_h_ev": 0.132}
{"reaction": "NC(=O)CCN=O + O → N + O=NCCC(=O)O", "type": "hydrolysis of the C(=O)-N bond", "delta_h_ev": 0.050}